**Reaction enthalpies from bond strengths, computed (isolated molecules, 298.15 K, bond dissociation enthalpies in kcal/mol, machine-learned potential, ±0.5 kcal/mol)**

C#CN1CCN(CN)CC1 + hydrogen chloride, Cl → C#CN1CCN(Cl)CC1 + methylamine, CN
Broken: N-C in C#CN1CCN(CN)CC1 76.4, Cl-H in hydrogen chloride, Cl 103.0
Formed: N-Cl in C#CN1CCN(Cl)CC1 58.3, C-H in methylamine, CN 92.7
ΔH = 179.4 - 151.0 = 28.4 kcal/mol